# Conformers (computed, gas phase, atoms numbered as in the SMILES, hydrogens last, ±0.1 kcal/mol)

## NNc1nccc(/C=N/[C@H]2CCCCCN2)n1

conformer: shape | ΔE (kcal/mol)
- 1: H18-N1-N2-C3 78°; N1-N2-C3-N4 -14°; C6-C7-C8-N9 -5°; C8-N9-C10-C11 106° | 0.00
- 2: H18-N1-N2-C3 33°; N1-N2-C3-N4 15°; C6-C7-C8-N9 -2°; C8-N9-C10-C11 106° | 0.14
- 3: H18-N1-N2-C3 37°; N1-N2-C3-N4 -167°; C6-C7-C8-N9 -2°; C8-N9-C10-C11 107° | 0.31
- 4: H18-N1-N2-C3 -33°; N1-N2-C3-N4 -15°; C6-C7-C8-N9 0°; C8-N9-C10-C11 127° | 0.43

## N[C@](B(O)O)([C@H](O)Oc1ccc2c(c1)CCN2)[C@H](O)c1cnno1

- 1: H25-N1-C2-B3 172°; N1-C2-B3-O4 -5°; C2-B3-O4-H27 -5°; C2-B3-O5-H28 177°; N1-C2-C6-O7 67°; hydrogen bond O4-H···N1 2.26 Å | 0.00
- 2: H25-N1-C2-B3 68°; N1-C2-B3-O4 -159°; C2-B3-O4-H27 -1°; C2-B3-O5-H28 2°; N1-C2-C6-O7 -55°; hydrogen bond O5-H···N1 2.17 Å | 4.19
- 3: H25-N1-C2-B3 57°; N1-C2-B3-O4 37°; C2-B3-O4-H27 -8°; C2-B3-O5-H28 19°; N1-C2-C6-O7 91°; hydrogen bond O4-H···N1 2.29 Å; hydrogen bond O5-H···O7 2.12 Å | 4.33
- 4: H25-N1-C2-B3 -32°; N1-C2-B3-O4 -172°; C2-B3-O4-H27 178°; C2-B3-O5-H28 180°; N1-C2-C6-O7 -165°; hydrogen bond O7-H···O4 2.17 Å | 5.04
- 5: H25-N1-C2-B3 -54°; N1-C2-B3-O4 -23°; C2-B3-O4-H27 -180°; C2-B3-O5-H28 172°; N1-C2-C6-O7 -66° | 9.64

## N[C@](B(O)O)([C@@H](O)Oc1ccc2c(c1)CCN2)[C@H](O)c1cnno1

- 1: H25-N1-C2-B3 81°; N1-C2-B3-O4 -158°; C2-B3-O4-H27 1°; C2-B3-O5-H28 177°; N1-C2-C6-O7 60°; hydrogen bond O19-H···N1 2.05 Å | 0.00
- 2: H25-N1-C2-B3 69°; N1-C2-B3-O4 -80°; C2-B3-O4-H27 -8°; C2-B3-O5-H28 -176°; N1-C2-C6-O7 61°; hydrogen bond O4-H···O7 1.92 Å; hydrogen bond O19-H···N1 2.14 Å | 0.57
- 3: H25-N1-C2-B3 -176°; N1-C2-B3-O4 163°; C2-B3-O4-H27 179°; C2-B3-O5-H28 -2°; N1-C2-C6-O7 66° | 2.81
- 4: H25-N1-C2-B3 -74°; N1-C2-B3-O4 -176°; C2-B3-O4-H27 176°; C2-B3-O5-H28 -178°; N1-C2-C6-O7 -49°; hydrogen bond O7-H···N1 2.08 Å | 4.82
- 5: H25-N1-C2-B3 34°; N1-C2-B3-O4 -176°; C2-B3-O4-H27 177°; C2-B3-O5-H28 -178°; N1-C2-C6-O7 -47°; hydrogen bond O7-H···N1 2.08 Å | 8.58

## N[C@](B(O)O)([C@@H](O)Oc1ccc2c(c1)CCN2)[C@@H](O)c1cnno1

- 1: H25-N1-C2-B3 -178°; N1-C2-B3-O4 11°; C2-B3-O4-H27 3°; C2-B3-O5-H28 8°; N1-C2-C6-O7 65°; hydrogen bond O4-H···N1 2.26 Å; hydrogen bond O19-H···N1 2.22 Å | 0.00
- 2: H25-N1-C2-B3 175°; N1-C2-B3-O4 5°; C2-B3-O4-H27 5°; C2-B3-O5-H28 -178°; N1-C2-C6-O7 -44°; hydrogen bond O19-H···N1 2.10 Å | 1.61
- 3: H25-N1-C2-B3 -2°; N1-C2-B3-O4 -167°; C2-B3-O4-H27 -179°; C2-B3-O5-H28 -178°; N1-C2-C6-O7 -46°; hydrogen bond N1-H···O5 2.27 Å; hydrogen bond O7-H···N1 2.11 Å; hydrogen bond O19-H···O7 1.94 Å | 4.66
- 4: H25-N1-C2-B3 -170°; N1-C2-B3-O4 34°; C2-B3-O4-H27 -7°; C2-B3-O5-H28 179°; N1-C2-C6-O7 178°; hydrogen bond O4-H···N1 2.19 Å | 5.45